## Proton affinities, calculated (isolated molecules, 298.15 K, from a machine-learned potential, ±2 kJ/mol)

### NC(=O)C1CC(B(O)O)CC1B(O)O

ion formed,atom,proton affinity (kJ/mol)
NC(=[OH+])C1CC(B(O)O)CC1B(O)O,O,889.9
NC(=O)C1CC(B(O)[OH2+])CC1B(O)O,O,771.0

### CO[SiH2]c1ccc(OC)cc1

ion formed,atom,proton affinity (kJ/mol)
COc1ccc([SiH2][OH+]C)cc1,O,837.2
CO[SiH2]c1ccc([OH+]C)cc1,O,785.5

### N#CCCC(N)=S

ion formed,atom,proton affinity (kJ/mol)
N#CCCC(N)=[SH+],S,865.0
[NH+]#CCCC(N)=S,N,796.4

### CS(=O)(=O)NCCl

ion formed,atom,proton affinity (kJ/mol)
CS(=O)(=[OH+])NCCl,O,785.7

### NC(=O)CC(O)CCO

ion formed,atom,proton affinity (kJ/mol)
NC(=[OH+])CC(O)CCO,O,931.9

### C1=CC(C2CCC2)C=CO1

ion formed,atom,proton affinity (kJ/mol)
C1=CC(C2CCC2)C=C[OH+]1,O,759.5

### FC(F)(F)OCN=CCCl

ion formed,atom,proton affinity (kJ/mol)
FC(F)(F)OC[NH+]=CCCl,N,876.5